Computed isomers of C15H24FNO3S (isolated molecules, 298.15 K, machine-learned potential, ±0.013 eV)

isomer	enthalpy above the lowest of these (eV)
CC(=O)[C@]1(O[C@H]2CNCOC[C@H]3CCC[C@H]32)C[C@H](F)CS1	0.120
CC(=O)[C@]1(O[C@H]2CNCOC[C@@H]3CCC[C@H]32)C[C@H](F)CS1	0.105
CC(=O)[C@]1(O[C@H]2CNCOC[C@H]3CCC[C@H]32)C[C@@H](F)CS1	0.059
CC(=O)[C@]1(O[C@H]2CNCOC[C@H]3CCC[C@@H]32)C[C@@H](F)CS1	0.000